Calculated positions (pm), relaxed positions (pm), forces (nN, ±0.014) and work on the way back, half of force times distance (zJ), distorted molecules. Atoms in the order of the SMILES, hydrogens last

**N#C[C@](O)(CCl)Oc1ccccc1**

21
positions, relaxed positions, forces, work
N 281.1 80.3 128.3 279.8 84.3 127.0 -4.411 -2.259 -6.481 3
C 216.2 48.3 31.4 221.3 57.4 31.2 4.551 2.978 6.760 24
C 144.4 27.0 -97.8 149.5 33.6 -97.0 2.307 5.141 0.838 23
O 174.3 -97.8 -131.8 173.8 -98.2 -133.1 -0.273 -3.319 -1.186 2
C 207.0 134.0 -200.5 206.3 132.6 -198.9 -3.238 -3.555 1.580 5
Cl 135.7 96.3 -356.2 141.0 97.8 -360.1 -0.028 0.204 -0.903 2
O 12.6 65.4 -88.2 14.0 64.9 -85.5 -2.765 -1.329 1.801 1
C -71.7 5.0 14.3 -64.0 3.9 11.2 5.340 -1.241 -2.862 26
C -193.6 61.4 28.1 -189.7 61.2 27.2 0.348 2.385 -1.780 1
C -277.2 11.0 120.2 -277.4 9.0 121.0 0.226 -2.435 3.365 4
C -237.6 -92.5 205.8 -239.9 -99.9 199.2 1.513 -1.453 -1.985 10
C -114.3 -155.8 185.6 -114.1 -156.0 182.0 -1.704 6.232 -4.235 7
C -28.3 -106.7 85.9 -25.1 -105.4 87.6 -0.443 0.087 1.021 0
H 148.3 -108.2 -223.4 144.0 -107.9 -224.4 -0.144 -0.455 -0.756 1
H 179.4 229.1 -167.9 178.7 233.9 -171.9 -0.792 2.415 0.447 5
H 309.9 123.2 -205.6 314.1 121.7 -203.7 2.996 -0.485 -0.188 6
H -217.8 149.5 -29.7 -216.4 146.2 -33.9 -0.122 -0.175 -0.168 1
H -368.6 55.5 137.2 -374.9 54.0 133.4 -3.040 1.330 0.265 8
H -302.6 -142.6 272.5 -307.9 -140.3 272.7 -1.301 0.298 1.201 4
H -82.3 -230.3 243.1 -84.1 -240.8 241.9 1.633 -4.863 3.613 22
H 69.4 -153.8 74.4 71.1 -152.1 74.1 -0.656 0.494 -0.350 0

Sum of the work: 154 zJ. Energy above the relaxed shape: 153 zJ

**COC(=O)C(=O)CC(=O)C(=O)OC**

21
positions, relaxed positions, forces, work
C 4.7 9.8 -338.6 4.7 9.8 -338.6 3.634 0.119 -4.474 0
O 72.6 -71.6 -242.0 72.6 -71.6 -242.0 0.098 0.100 -0.317 0
C 6.1 -90.3 -129.7 6.1 -90.3 -129.7 -0.058 0.023 0.050 0
O -104.0 -47.0 -104.7 -104.0 -47.0 -104.7 0.020 0.002 -0.033 0
C 82.9 -176.5 -28.9 82.9 -176.5 -28.9 -0.011 -0.015 -0.008 0
O 189.8 -224.2 -55.3 189.8 -224.2 -55.3 -0.003 0.002 -0.004 0
C 8.6 -204.2 100.0 8.6 -204.2 100.0 0.009 -0.047 0.002 0
C -71.1 -90.8 160.5 -71.1 -90.8 160.5 0.008 0.044 0.016 0
O -174.8 -106.5 218.9 -174.8 -106.5 218.9 -0.001 -0.008 0.000 0
C -4.3 46.8 151.0 -4.3 46.8 151.0 -0.074 0.001 0.026 0
O 102.3 61.5 96.0 102.3 61.5 96.0 0.037 0.006 -0.020 0
O -75.0 141.9 208.8 -75.0 141.9 208.8 0.031 -0.002 -0.006 0
C -16.7 272.9 200.1 -16.7 272.9 200.1 -0.062 0.010 -0.011 0
H -12.7 109.0 -297.8 -12.7 109.0 -297.8 0.217 0.048 -0.193 0
H -90.4 -35.4 -365.4 -90.4 -35.4 -365.4 0.177 -0.042 -0.236 0
H 84.2 15.2 -441.1 71.0 14.3 -424.0 -4.078 -0.250 5.219 72
H -61.5 -286.1 83.5 -61.5 -286.1 83.5 0.027 0.021 0.001 0
H 83.3 -237.3 172.4 83.3 -237.3 172.4 -0.020 0.010 -0.021 0
H -9.2 302.9 96.0 -9.2 302.9 96.0 0.011 0.004 -0.005 0
H 82.2 272.9 244.9 82.2 272.9 244.9 0.022 -0.009 0.022 0
H -84.1 338.0 254.3 -84.1 338.0 254.3 0.018 -0.014 -0.008 0

Sum of the work: 72 zJ. Energy above the relaxed shape: 87 zJ